Computed electron affinities of radicals (isolated molecules, 298.15 K, ±0.5 kcal/mol)

radical	anion	electron affinity (kcal/mol)
CS[CH]C(=O)N=CC(N)=O	CS[CH-]C(=O)N=CC(N)=O	55.9
CSCC(=O)N=CC([NH])=O	CSCC(=O)N=CC([NH-])=O	80.2
[CH2]C(=O)Nc1cc(S)co1	[CH2-]C(=O)Nc1cc(S)co1	48.1
CC(=O)Nc1cc([S])co1	CC(=O)Nc1cc([S-])co1	52.9
CC(C)C(N)C(=O)[N]CCl	CC(C)C(N)C(=O)[N-]CCl	81.3